Acidities of C#Cc1ccc(Cl)c2ccccc12 (calculated, isolated molecules, 298.15 K, from a machine-learned potential, ±0.6 kcal/mol)

ion formed	atom	deprotonation enthalpy (kcal/mol)
[C-]#Cc1ccc(Cl)c2ccccc12	C	364.0